Computed geometry and vibrations (gas phase, Å, at the energy minimum)

**O=C[C@H](/C=C/CCl)C(=O)O, C6H7ClO3**

Vibrational wavenumbers, cm⁻¹: 24, 34, 62, 83, 118, 145, 216, 271, 322, 344, 433, 488, 524, 620, 659, 729, 767, 842, 908, 924, 998, 1026, 1056, 1108, 1120, 1154, 1195, 1246, 1271, 1288, 1324, 1359, 1403, 1420, 1492, 1715, 1782, 1812, 2966, 3092, 3128, 3154, 3163, 3174, 3758
Zero-point energy: 327.3 kJ/mol
Entropy at 298.15 K (vibrations below 60 cm^-1 counted as 60): 443.4 J/(mol K)
Rotational constants (GHz): 1.684, 0.494, 0.421

17
O=C[C@H](/C=C/CCl)C(=O)O
Cl -1.9736 2.1378 2.7015
C 0.9391 -0.4792 -1.9768
H 1.0890 0.6982 0.6001
O 1.9201 -1.9013 0.4092
H 0.0678 2.5955 1.6212
C 0.1338 0.4317 0.1613
O 0.4438 -0.3786 -3.0673
H -0.8864 -1.0460 -1.0250
C -0.9320 2.3760 1.2600
C -0.9537 1.1623 0.4020
H -1.3334 3.2431 0.7436
O -0.0202 -2.9945 0.1265
H 2.0190 -0.3364 -1.8071
H 0.4837 -3.6728 0.5956
H -1.9095 0.8813 -0.0238
C 0.7885 -1.9321 0.0022
C 0.1242 -0.7850 -0.7233

**Nc1ccc(CSCOC(F)(F)F)cc1, C9H10F3NOS**

Vibrational wavenumbers, cm⁻¹: 18, 24, 43, 62, 86, 115, 176, 191, 262, 285, 299, 329, 364, 401, 417, 439, 441, 485, 540, 605, 618, 624, 650, 673, 694, 750, 782, 823, 831, 845, 856, 868, 886, 952, 972, 974, 1033, 1044, 1090, 1144, 1175, 1187, 1199, 1234, 1252, 1268, 1284, 1300, 1309, 1344, 1358, 1384, 1468, 1480, 1489, 1559, 1633, 1657, 1675, 3065, 3069, 3122, 3138, 3168, 3171, 3184, 3187, 3569, 3672
Zero-point energy: 486.2 kJ/mol
Entropy at 298.15 K (vibrations below 60 cm^-1 counted as 60): 506.5 J/(mol K)
Rotational constants (GHz): 0.785, 0.323, 0.256

25
Nc1ccc(CSCOC(F)(F)F)cc1
F -1.7038 3.2726 2.3412
H 2.6689 1.0068 -1.4581
H 0.0414 0.9946 1.3212
H 1.5152 -3.3940 0.1366
C 0.5090 1.9776 1.3526
H 1.1143 1.8328 -1.5570
C -0.3852 -2.6121 -0.4926
S 2.1216 1.9271 0.6172
C 1.6505 -1.3151 -0.3627
H 2.7042 -1.2578 -0.1207
H -0.6344 -4.4774 0.2674
H -2.0405 -3.7610 -0.2545
C -0.3714 -0.2754 -1.1041
N -1.0463 -3.8363 -0.3894
O -0.3204 2.9170 0.6326
C 0.9807 -2.5171 -0.2054
H 0.6321 2.3115 2.3804
F -2.2231 3.8900 0.3407
H -0.9091 0.5977 -1.4511
F -2.2372 1.8029 0.8727
H -2.1099 -1.5311 -1.1759
C 0.9878 -0.1748 -0.8199
C -1.5931 2.9657 1.0430
C -1.0540 -1.4756 -0.9448
C 1.7030 1.1312 -0.9694